Calculated conformers (gas phase, atoms numbered as in the SMILES, hydrogens last, ±0.1 kcal/mol)

**C#Cn1nc(O)c(Br)c1C(F)(F)OCCP(C)C**

conformer: shape, ΔE (kcal/mol)
1: N4-C5-O6-H20 1°; C7-C9-C10-F11 115°; C9-C10-O13-C14 -178°; C10-O13-C14-C15 170°; O13-C14-C15-P16 62°, 0.00
2: N4-C5-O6-H20 0°; C7-C9-C10-F11 127°; C9-C10-O13-C14 176°; C10-O13-C14-C15 -96°; O13-C14-C15-P16 -54°, 0.28
3: N4-C5-O6-H20 179°; C7-C9-C10-F11 5°; C9-C10-O13-C14 -174°; C10-O13-C14-C15 -171°; O13-C14-C15-P16 64°, 0.89
4: N4-C5-O6-H20 0°; C7-C9-C10-F11 7°; C9-C10-O13-C14 -175°; C10-O13-C14-C15 -174°; O13-C14-C15-P16 180°, 1.27
5: N4-C5-O6-H20 0°; C7-C9-C10-F11 -10°; C9-C10-O13-C14 177°; C10-O13-C14-C15 164°; O13-C14-C15-P16 -75°, 1.28

**C[S@@](=O)[C@@H]1CC[C@@H](c2ccc(C#N)cc2)C1**

1: C1-S2-C4-C5 -63°; C6-C7-C8-C9 -123°, 0.00
2: C1-S2-C4-C5 -63°; C6-C7-C8-C9 -172°, 0.49
3: C1-S2-C4-C5 -70°; C6-C7-C8-C9 103°, 1.48
4: C1-S2-C4-C5 -170°; C6-C7-C8-C9 -119°, 1.65